Enthalpies of isomers of C10H7F4NO2, calculated (gas phase, 298.15 K, ±1.1 kJ/mol)

isomer	enthalpy above the lowest of these (kJ/mol)
O=C(CF)O/N=C/c1ccc(C(F)(F)F)cc1	0
O=C(CF)O/N=C\c1ccc(C(F)(F)F)cc1	8